Distorted molecules, computed positions (Å) and forces (eV/Å, ±0.009). Atoms in the order of the SMILES, hydrogens last

# CC(=O)N/C=C\C=C\c1ccc(C)cc1

Energy above the relaxed shape: 1.608 eV

atom x y z Fx Fy Fz
C1 -5.105 1.507 -1.606 -0.946 2.607 -0.662
C2 -4.484 0.447 -2.351 1.260 -4.911 -3.501
O3 -4.952 -0.199 -3.333 0.160 2.277 2.201
N4 -3.254 -0.027 -1.893 0.262 4.567 3.727
C5 -2.458 -0.950 -2.447 -0.220 -1.859 -1.240
C6 -1.231 -1.320 -2.021 -1.095 -1.074 -2.081
C7 -0.481 -0.754 -1.011 2.678 -0.488 1.819
C8 0.748 -1.254 -0.630 -0.305 1.886 0.466
C9 1.680 -0.653 0.424 -1.116 -2.938 -3.189
C10 2.892 -1.275 0.622 0.962 -0.604 1.100
C11 3.773 -0.818 1.681 -3.659 0.525 -3.343
C12 3.459 0.358 2.298 -2.091 -0.307 0.514
C13 4.305 0.856 3.381 2.637 -1.787 1.520
C14 2.152 0.927 2.052 3.394 1.432 2.009
C15 1.330 0.449 1.128 -1.837 1.317 -0.305
H16 -4.394 2.167 -1.102 0.036 -0.124 -0.173
H17 -5.705 2.125 -2.340 0.535 -0.697 1.009
H18 -5.748 1.118 -0.851 -0.645 -0.371 0.428
H19 -2.800 0.594 -1.127 -1.136 -1.610 -1.798
H20 -2.995 -1.481 -3.239 0.528 0.106 0.154
H21 -0.798 -2.144 -2.577 0.032 0.063 0.065
H22 -0.895 0.058 -0.477 -0.286 0.886 0.610
H23 1.126 -2.059 -1.233 0.280 -0.366 0.058
H24 3.126 -2.179 0.010 -0.068 0.853 0.741
H25 4.590 -1.393 1.817 2.823 -1.286 0.820
H26 4.405 1.911 3.413 0.354 1.075 -0.354
H27 5.379 0.328 3.242 -2.276 1.495 0.626
H28 3.937 0.618 4.423 0.247 -0.186 -1.126
H29 1.976 1.854 2.601 -0.355 -0.239 -0.203
H30 0.432 1.006 0.892 -0.153 -0.241 0.108

# C#C/C(O)=C/C(=O)Cc1ccc(C)cc1

Energy above the relaxed shape: 0.545 eV

atom x y z Fx Fy Fz
C1 -1.523 -0.845 -4.812 -0.843 0.905 2.452
C2 -1.902 -0.421 -3.716 1.080 -1.383 -3.650
C3 -2.341 0.053 -2.480 -0.067 0.459 1.667
O4 -3.600 -0.177 -2.172 -0.893 -0.101 0.015
C5 -1.487 0.673 -1.615 0.950 0.642 -0.136
C6 -1.958 1.185 -0.367 -1.607 0.058 0.990
O7 -3.160 1.019 -0.013 1.251 0.330 -0.115
C8 -0.988 1.895 0.582 1.206 0.077 -2.361
C9 0.092 0.929 0.955 1.520 -1.252 0.922
C10 1.458 1.063 0.534 -2.728 2.672 -1.255
C11 2.417 0.199 0.878 0.166 -2.164 1.357
C12 2.079 -0.910 1.694 2.150 -0.328 -0.260
C13 3.171 -1.897 2.102 -1.169 0.526 2.124
C14 0.807 -1.100 2.129 -0.931 1.497 -0.657
C15 -0.184 -0.179 1.777 -1.229 0.669 -0.201
H16 -1.201 -1.235 -5.744 0.040 0.002 -0.078
H17 -3.803 0.226 -1.265 0.739 -0.128 -0.552
H18 -0.447 0.883 -1.880 -0.487 -0.326 -0.094
H19 -1.500 2.267 1.420 -0.808 0.391 1.030
H20 -0.496 2.756 0.041 -0.648 -0.756 0.456
H21 1.658 1.943 -0.115 0.119 -0.678 0.481
H22 3.427 0.288 0.571 0.703 0.271 -0.347
H23 3.926 -1.957 1.376 1.129 -0.011 -0.900
H24 2.727 -2.890 2.225 0.167 0.149 0.033
H25 3.623 -1.602 3.113 -0.517 -0.369 -1.431
H26 0.547 -1.904 2.742 -0.230 -1.183 0.817
H27 -1.230 -0.312 2.142 0.942 0.032 -0.307

# OCC[C@H]1CCC=C1c1ccccc1

Energy above the relaxed shape: 0.510 eV

atom x y z Fx Fy Fz
O1 -0.503 -0.843 3.324 -0.702 1.714 0.587
C2 0.445 0.205 3.121 0.915 -0.945 -0.382
C3 0.779 0.381 1.650 0.898 -0.156 -0.090
C4 -0.391 0.864 0.822 -1.325 -0.281 0.865
C5 -0.629 2.365 0.957 0.113 1.384 -0.519
C6 0.082 3.002 -0.306 -1.481 0.091 0.793
C7 0.093 1.837 -1.235 0.490 0.640 -1.882
C8 -0.162 0.667 -0.654 -0.141 -0.387 0.271
C9 -0.142 -0.666 -1.281 1.060 1.295 -1.020
C10 -0.761 -1.731 -0.698 -1.799 -0.413 2.531
C11 -0.801 -2.982 -1.238 1.006 -1.702 -2.267
C12 -0.119 -3.233 -2.471 -0.015 1.853 0.370
C13 0.547 -2.152 -3.123 -2.322 0.671 4.559
C14 0.540 -0.872 -2.492 0.220 -0.830 -1.036
H15 -0.130 -1.653 3.054 0.737 -1.215 -0.470
H16 1.382 -0.010 3.670 -0.422 0.100 -0.084
H17 0.032 1.114 3.506 -0.460 0.357 0.385
H18 1.149 -0.572 1.248 -0.134 -0.002 0.120
H19 1.641 1.067 1.539 -0.385 -0.086 0.096
H20 -1.301 0.347 1.222 0.700 0.129 -0.568
H21 -1.704 2.626 0.899 0.531 -0.343 0.033
H22 -0.244 2.820 1.885 -0.120 -0.369 -0.219
H23 1.078 3.337 -0.055 0.396 0.175 -0.066
H24 -0.506 3.878 -0.674 0.579 -0.652 0.149
H25 0.326 1.971 -2.318 -0.204 -0.232 1.009
H26 -1.320 -1.607 0.264 0.633 0.144 -0.910
H27 -1.325 -3.823 -0.790 0.076 0.413 0.153
H28 -0.128 -4.196 -2.941 -0.050 -0.367 0.001
H29 1.038 -2.286 -3.989 1.594 -0.473 -2.870
H30 1.076 -0.045 -2.992 -0.390 -0.510 0.459